Vibrations, calculated (isolated molecules, harmonic)

CC(=O)c1ccc2[nH]nnc2c1C[C@H](c1nccs1)[Si](C)(C)C, C16H20N4OSSi:

Frequencies (harmonic, cm-1): 15, 22, 29, 46, 55, 72, 80, 92, 111, 123, 142, 158, 166, 174, 178, 188, 214, 224, 229, 238, 244, 253, 290, 318, 320, 329, 401, 419, 489, 499, 527, 534, 548, 573, 599, 615, 624, 648, 667, 680, 683, 695, 704, 706, 713, 724, 734, 766, 771, 779, 792, 816, 819, 864, 868, 875, 889, 901, 907, 967, 982, 989, 1006, 1023, 1042, 1047, 1075, 1088, 1098, 1117, 1183, 1189, 1207, 1240, 1253, 1271, 1286, 1290, 1296, 1315, 1331, 1342, 1346, 1367, 1384, 1399, 1420, 1456, 1458, 1460, 1467, 1469, 1471, 1474, 1477, 1484, 1489, 1504, 1531, 1537, 1644, 1654, 1731, 3025, 3026, 3028, 3040, 3047, 3066, 3107, 3108, 3110, 3111, 3114, 3119, 3131, 3151, 3181, 3203, 3217, 3230, 3266, 3677
Zero-point energy: 885 kJ/mol
Entropy at 298.15 K (vibrations below 60 cm^-1 counted as 60): 683.0 J/(mol K)
Rotational constants (GHz): 0.285, 0.208, 0.167

CC(=O)c1ccc2c(CCO)nn([Si](C)(C)CB(O)O)c2c1C, C15H23BN2O4Si:

Frequencies (harmonic, cm-1): 16, 22, 31, 37, 51, 66, 74, 86, 97, 111, 114, 143, 161, 179, 188, 196, 212, 220, 226, 234, 238, 246, 263, 269, 282, 337, 352, 369, 374, 393, 433, 448, 464, 502, 519, 535, 544, 552, 573, 583, 617, 624, 650, 664, 674, 684, 699, 712, 716, 722, 777, 785, 802, 815, 820, 823, 847, 866, 883, 904, 963, 966, 977, 997, 1021, 1037, 1040, 1043, 1055, 1066, 1077, 1086, 1102, 1131, 1163, 1179, 1218, 1226, 1247, 1268, 1295, 1299, 1314, 1346, 1352, 1381, 1392, 1402, 1413, 1417, 1424, 1443, 1445, 1454, 1458, 1463, 1464, 1474, 1479, 1480, 1483, 1489, 1497, 1513, 1523, 1548, 1619, 1647, 1736, 3009, 3029, 3030, 3034, 3039, 3048, 3069, 3073, 3101, 3106, 3108, 3110, 3122, 3131, 3140, 3149, 3164, 3186, 3191, 3215, 3740, 3847, 3895
Zero-point energy: 978 kJ/mol
Entropy at 298.15 K (vibrations below 60 cm^-1 counted as 60): 709.6 J/(mol K)
Rotational constants (GHz): 0.306, 0.191, 0.148

CC(=O)c1ccc2c(NO)c(C(F)F)cc(NN)c2n1, C12H12F2N4O2:

Frequencies (harmonic, cm-1): 40, 45, 50, 69, 92, 104, 119, 127, 142, 155, 185, 202, 220, 259, 279, 291, 316, 336, 354, 366, 418, 437, 444, 456, 504, 534, 559, 570, 585, 609, 616, 650, 674, 708, 733, 748, 792, 826, 864, 873, 877, 906, 940, 962, 972, 1007, 1040, 1045, 1076, 1082, 1116, 1132, 1155, 1180, 1228, 1251, 1279, 1313, 1335, 1343, 1350, 1372, 1388, 1399, 1400, 1430, 1453, 1466, 1472, 1476, 1493, 1526, 1557, 1615, 1644, 1666, 1694, 1755, 3056, 3128, 3141, 3170, 3194, 3223, 3226, 3453, 3521, 3554, 3619, 3811
Zero-point energy: 633 kJ/mol
Entropy at 298.15 K (vibrations below 60 cm^-1 counted as 60): 583.9 J/(mol K)
Rotational constants (GHz): 0.554, 0.219, 0.161